Tautomers (calculated, gas phase, 298.15 K, ±1.5 kJ/mol)

tautomer A: tautomer B; ΔH (A to B) (kJ/mol); ΔG (A to B) (kJ/mol)
COC=C(O)OC: COCC(=O)OC; -104.5; -105.5
N#CCC(O)=C1CO1: N#CCC(=O)C1CO1; -78.1; -76.1
N#CC=C(O)C1CO1: N#CCC(=O)C1CO1; -8.0; -10.1
COC=C(O)OC(C)C: COCC(=O)OC(C)C; -103.5; -102.3
N=C(N)C(O)NCCl: NC(N)C(=O)NCCl; -42.0; -43.2
NC(N)C(O)=NCCl: NC(N)C(=O)NCCl; -57.1; -58.0
NC(N)=C(O)NCCl: NC(N)C(=O)NCCl; -84.3; -85.5